Tautomers (calculated, isolated molecules, 298.15 K, ±0.6 kcal/mol)

tautomer A	tautomer B	ΔH (A to B) (kcal/mol)	ΔG (A to B) (kcal/mol)	B at equilibrium (%)
N=C(O)C(O)(O)Cc1ccc(Cl)cc1	NC(=O)C(O)(O)Cc1ccc(Cl)cc1	-13.2	-13.6	>99